Conformers of C=C[C@H](S/C=C/Cl)C(C)(C)C, calculated (isolated molecules, atoms numbered as in the SMILES, hydrogens last, machine-learned potential, ±0.4 kJ/mol)

{"conformer": "1", "shape": "C1-C2-C3-S4 -112°; C2-C3-S4-C5 65°; C3-S4-C5-C6 136°; C2-C3-C8-C9 63°", "energy_above_the_lowest_kj_per_mol": 0.00}
{"conformer": "2", "shape": "C1-C2-C3-S4 -108°; C2-C3-S4-C5 73°; C3-S4-C5-C6 -126°; C2-C3-C8-C9 -170°", "energy_above_the_lowest_kj_per_mol": 1.80}
{"conformer": "3", "shape": "C1-C2-C3-S4 -112°; C2-C3-S4-C5 66°; C3-S4-C5-C6 -139°; C2-C3-C8-C9 63°", "energy_above_the_lowest_kj_per_mol": 1.83}
{"conformer": "4", "shape": "C1-C2-C3-S4 20°; C2-C3-S4-C5 66°; C3-S4-C5-C6 134°; C2-C3-C8-C9 69°", "energy_above_the_lowest_kj_per_mol": 7.58}
{"conformer": "5", "shape": "C1-C2-C3-S4 17°; C2-C3-S4-C5 66°; C3-S4-C5-C6 -140°; C2-C3-C8-C9 -169°", "energy_above_the_lowest_kj_per_mol": 8.23}